Tautomeric equilibria, calculated (isolated molecules, 298.15 K, ±0.3 to 0.8 kcal/mol):

tautomer A	tautomer B	ΔH (A to B) (kcal/mol)	ΔG (A to B) (kcal/mol)
CS(=O)(=O)C1=CC(=[N+]([O-])O)N=N1	CS(=O)(=O)c1cc([N+](=O)[O-])[nH]n1	-25.5	-25.7
CS(=O)(=O)c1cc([N+](=O)[O-])n[nH]1	CS(=O)(=O)c1cc([N+](=O)[O-])[nH]n1	0.5	0.6
CS(=O)(=O)C1=CC([N+](=O)[O-])N=N1	CS(=O)(=O)c1cc([N+](=O)[O-])[nH]n1	-31.4	-30.8
CC(=O)N=c1cnc2cn(P(C)C[N+](=O)[O-])nc2[nH]1	CC(=O)Nc1cnc2cn(P(C)C[N+](=O)[O-])nc2n1	-11.0	-11.3
CC(=O)N=c1cnc2cn(P(C)C=[N+]([O-])O)[nH]c-2n1	CC(=O)Nc1cnc2cn(P(C)C[N+](=O)[O-])nc2n1	-38.5	-38.9
CC(O)=Nc1cnc2cn(P(C)C[N+](=O)[O-])nc2n1	CC(=O)Nc1cnc2cn(P(C)C[N+](=O)[O-])nc2n1	-4.3	-5.4
CC(=O)Nc1cnc2cn(P(C)C=[N+]([O-])O)nc2n1	CC(=O)Nc1cnc2cn(P(C)C[N+](=O)[O-])nc2n1	-10.2	-10.2
N=C(O)c1ccc(Br)cc1	NC(=O)c1ccc(Br)cc1	-11.4	-11.7
CC(C)(C)C=C(O)c1cccc(C(=O)O)c1	CC(C)(C)CC(=O)c1cccc(C(=O)O)c1	-12.3	-11.9
C1Cc2n[nH]nc21	C1Cc2[nH]nnc21	4.0	3.4
CSc1nc2cc(Cc3ccccc3)ccc2[nH]1	CSc1nc2ccc(Cc3ccccc3)cc2[nH]1	0.0	0.0